Enthalpies of isomers, computed (isolated molecules, 298.15 K):

C10H14Si (±2 kJ/mol):

isomer: ΔH relative to the lowest isomer listed (kJ/mol)
- C=C(C)C[SiH2]c1ccccc1: 0
- C=C[SiH2]CCc1ccccc1: 17
- C=CCc1cccc(C[SiH3])c1: 31
- [SiH3]Cc1cccc(C2CC2)c1: 54
- [SiH3]c1cccc(CC2CC2)c1: 69

C7H4ClF3 (±2 kJ/mol):

- FC(F)(F)c1ccc(Cl)cc1: 0
- FC(F)(F)c1cccc(Cl)c1: 2
- FC(F)(F)c1ccccc1Cl: 12

C5H11ClN2 (±1.5 kJ/mol):

- ClC1CNCCNC1: 0
- CN[C@@]1(N)CC[C@@H]1Cl: 21
- CN(/C=C/CN)CCl: 30
- CN1CCN(Cl)CC1: 88

C10H14N2 (±0.9 kJ/mol):

- c1[nH]nc2c1C[C@@H]1CCCC[C@H]21: 0
- c1[nH]nc2c1C[C@@H]1CCCC[C@@H]21: 5

C8H17N (±0.8 kJ/mol):

- CC(C)(C)C/C=C/CN: 0
- CC(C)(C)C/C=C\CN: 5

C13H24N4O5S (±1.4 kJ/mol):

- CCNS(=O)(=O)[C@@H](N(C)COC)C(C)(C)[C@]1([N+](=O)[O-])C[C@@H]1C#N: 0
- CCNS(=O)(=O)[C@@H](N(C)COC)C(C)(C)[C@@]1([N+](=O)[O-])C[C@H]1C#N: 3
- CCNS(=O)(=O)[C@@H](N(C)COC)C(C)(C)[C@@]1([N+](=O)[O-])C[C@@H]1C#N: 8
- CCNS(=O)(=O)[C@@H](N(C)COC)C(C)(C)[C@]1([N+](=O)[O-])C[C@H]1C#N: 27

C6H9NO3 (±0.8 kJ/mol):

- COC(=O)/C=N/C[C@@H]1CO1: 0
- COC(=O)/C=N\C[C@@H]1CO1: 6

C17H19N5OS (±1.4 kJ/mol):

- O=C(N[C@H]1CCNc2ccccc21)N[C@@H]1CCc2ncncc2S1: 0
- O=C(N[C@@H]1CCc2ncncc2S1)N[C@@H]1CCNc2ccccc21: 1